**Bond dissociation enthalpy by substituent, calculated (gas phase, 298.15 K, from a machine-learned potential, ±0.5 kcal/mol)**

substituent	molecule	product	bond dissociation enthalpy (kcal/mol)
aminomethyl	NCC1C=C(CCl)C1	NCC1[CH]C(CCl)=C1 + [H]	92.4
4-cyanophenyl	N#Cc1ccc(C2C=C(CCl)C2)cc1	N#Cc1ccc(C2[CH]C(CCl)=C2)cc1 + [H]	92.6
mercapto	SC1C=C(CCl)C1	SC1[CH]C(CCl)=C1 + [H]	92.4
allyl	C=CCC1C=C(CCl)C1	C=CCC1[CH]C(CCl)=C1 + [H]	92.8
formyl	O=CC1C=C(CCl)C1	O=CC1[CH]C(CCl)=C1 + [H]	92.4

substituent	molecule	product	bond dissociation enthalpy (kcal/mol)
cyano	COCC(=O)N(C)CC#N	[CH2]OC + CN([C]=O)CC#N	81.8
methylthio	COCC(=O)N(C)CSC	[CH2]OC + CSCN(C)[C]=O	80.4
bromo	COCC(=O)N(C)CBr	[CH2]OC + CN([C]=O)CBr	82.5
acetyl	COCC(=O)N(C)CC(C)=O	[CH2]OC + CC(=O)CN(C)[C]=O	82.6
vinyl	C=CCN(C)C(=O)COC	C=CCN(C)[C]=O + [CH2]OC	80.8